Calculated reaction thermochemistry (gas phase, 298.15 K, ±0.6 kcal/mol)

| reaction | type | reaction enthalpy (kcal/mol) | Gibbs energy of reaction (kcal/mol) |
| --- | --- | --- | --- |
| OC(Br)(CS)CC1CCC1 ⇌ OC(=CC1CCC1)CS + hydrogen bromide (Br) | reverse of the addition of hydrogen bromide to the C=C bond | 18.0 | 6.3 |
| OC(Cl)(CS)CC1CCC1 ⇌ OC(=CC1CCC1)CS + hydrogen chloride (Cl) | reverse of the addition of hydrogen chloride to the C=C bond | 16.5 | 4.9 |